# Calculated reaction thermochemistry (isolated molecules, 298.15 K, ±3 kJ/mol)

reaction: type; reaction enthalpy (kJ/mol)
- C=Cc1cscc1C(F)(F)F + 1,3-butadiene (C=CC=C) = FC(F)(F)c1cscc1C1CC=CCC1: Diels-Alder reaction with 1,3-butadiene; -161
- C=Cc1cscc1C(N)=O + nitric acid (O[N+](=O)[O-]) = C=Cc1c(C(N)=O)csc1[N+](=O)[O-] + water (O): nitration of the aromatic ring with nitric acid; -100
- C=Cc1cscc1C1CC1 + chlorine (ClCl) = C=Cc1csc(Cl)c1C1CC1 + hydrogen chloride (Cl): chlorination of the aromatic ring; -107